## Bond dissociation enthalpies (computed, gas phase, 298.15 K, ±0.02 eV)

### O=[N+]([O-])c1ccc2ccc(S)cc2n1

bond: radicals formed; bond dissociation enthalpy (eV)
C-H: O=[N+]([O-])c1ccc2ccc(S)[c]c2n1 + [H]; 5.017
C-H: O=[N+]([O-])c1[c]cc2ccc(S)cc2n1 + [H]; 5.011
C-H: O=[N+]([O-])c1ccc2c[c]c(S)cc2n1 + [H]; 4.928
C-H: O=[N+]([O-])c1ccc2[c]cc(S)cc2n1 + [H]; 4.919
C-H: O=[N+]([O-])c1c[c]c2ccc(S)cc2n1 + [H]; 4.919
C-S: O=[N+]([O-])c1ccc2cc[c]cc2n1 + [SH]; 3.833
S-H: O=[N+]([O-])c1ccc2ccc([S])cc2n1 + [H]; 3.563
C-N: O=[N+][O-] + Sc1ccc2cc[c]nc2c1; 2.839

### O=[N+]([O-])c1ccc2ccc(S)nc2c1

C-H: O=[N+]([O-])c1[c]c2nc(S)ccc2cc1 + [H]; 5.110
C-H: O=[N+]([O-])c1[c]cc2ccc(S)nc2c1 + [H]; 5.031
C-H: O=[N+]([O-])c1ccc2c[c]c(S)nc2c1 + [H]; 4.937
C-H: O=[N+]([O-])c1c[c]c2ccc(S)nc2c1 + [H]; 4.926
C-H: O=[N+]([O-])c1ccc2[c]cc(S)nc2c1 + [H]; 4.903
S-H: O=[N+]([O-])c1ccc2ccc([S])nc2c1 + [H]; 3.817
C-S: O=[N+]([O-])c1ccc2cc[c]nc2c1 + [SH]; 3.694
C-N: O=[N+][O-] + Sc1ccc2cc[c]cc2n1; 3.153

### O=[N+]([O-])c1ccc2ccccc2n1

C-H: O=[N+]([O-])c1ccc2ccc[c]c2n1 + [H]; 5.012
C-H: O=[N+]([O-])c1[c]cc2ccccc2n1 + [H]; 5.003
C-H: O=[N+]([O-])c1c[c]c2ccccc2n1 + [H]; 4.917
C-H: O=[N+]([O-])c1ccc2[c]cccc2n1 + [H]; 4.916
C-H: O=[N+]([O-])c1ccc2c[c]ccc2n1 + [H]; 4.912
C-H: O=[N+]([O-])c1ccc2cc[c]cc2n1 + [H]; 4.908
C-N: O=[N+][O-] + [c]1ccc2ccccc2n1; 2.842

### OCc1ccc2ccc(Br)nc2c1

C-H: OCc1[c]c2nc(Br)ccc2cc1 + [H]; 4.998
C-H: OCc1ccc2c[c]c(Br)nc2c1 + [H]; 4.966
C-H: OCc1[c]cc2ccc(Br)nc2c1 + [H]; 4.944
C-H: OCc1c[c]c2ccc(Br)nc2c1 + [H]; 4.900
C-H: OCc1ccc2[c]cc(Br)nc2c1 + [H]; 4.892
O-H: [O]Cc1ccc2ccc(Br)nc2c1 + [H]; 4.574
C-C: [CH2]O + Brc1ccc2cc[c]cc2n1; 4.328
C-H: O[CH]c1ccc2ccc(Br)nc2c1 + [H]; 3.563
C-O: [OH] + [CH2]c1ccc2ccc(Br)nc2c1; 3.506
C-Br: OCc1ccc2cc[c]nc2c1 + [Br]; 3.347